**Calculated tautomeric equilibria (isolated molecules, 298.15 K, ±0.5 kcal/mol)**

tautomer A: tautomer B, ΔH (A to B) (kcal/mol), ΔG (A to B) (kcal/mol)
CCC(C)=C(O)OO: CCC(C)C(=O)OO, -26.7, -25.7
CSCOC(O)=NCCN: CSCOC(=O)NCCN, -16.2, -17.5
C=C(O)NC1COC(CN)C1: CC(=O)NC1COC(CN)C1, -27.7, -27.9
CC(O)=NC1COC(CN)C1: CC(=O)NC1COC(CN)C1, -15.6, -16.3
CC#CNC=C(O)O: CC#CNCC(=O)O, -23.2, -23.5